**Electron affinities of radicals (computed, gas phase, 298.15 K, ±0.02 eV)**

radical	anion	electron affinity (eV)
CCCC=C[CH]C=O	CCCC=C[CH-]C=O	1.856
[CH2]S(=O)(=O)OCC=CC	[CH2-]S(=O)(=O)OCC=CC	2.441
CC=CCP([O])(=O)O	CC=CCP(=O)([O-])O	4.238